**Geometry, computed (isolated molecules, Å, at the energy minimum)**

26
C8H14O3Si
C 3.846 -1.386 0.059
C 0.498 0.777 1.580
C 1.193 -0.417 1.067
O 0.841 -1.105 0.141
C -2.970 1.907 -0.659
H -1.548 -1.790 -0.213
O 2.304 -0.677 1.793
H 3.783 -2.013 2.093
H 0.952 1.243 2.445
H -3.006 -1.252 -1.058
H -2.589 2.923 -0.778
H -0.135 1.764 -2.192
H -2.882 -1.058 0.688
H -3.597 1.686 -1.524
O 3.811 -0.303 -0.460
C 3.077 -1.754 1.305
C -2.316 -1.022 -0.244
H -1.141 0.517 -2.924
Si -1.574 0.668 -0.510
H -1.016 2.150 1.487
H -3.609 1.891 0.225
C -0.531 0.758 -2.051
H 0.304 0.062 -2.009
H 2.455 -2.623 1.084
C -0.613 1.261 1.006
H 4.465 -2.206 -0.348

Structure: C[Si](C)(C)/C=C\C(=O)OCC=O

31
C9H18O3Si
H 0.260 -4.009 -0.185
C -1.804 -2.327 0.463
O 1.372 -2.495 -0.826
H -1.265 2.751 -1.662
C 1.202 3.807 0.147
Si 0.497 2.090 -0.082
O -0.105 -0.832 -0.464
H -2.128 -1.537 1.145
H 2.951 1.511 0.068
C -0.616 1.721 1.370
C -1.209 -1.707 -0.783
H -1.933 -1.063 -1.277
C -0.422 2.059 -1.706
H 1.893 4.061 -0.659
H -1.383 -3.705 2.047
H -1.066 0.733 1.299
O -0.442 -4.348 0.381
C 2.019 0.974 -0.100
H 0.411 4.557 0.153
C 1.129 -1.338 -0.555
C 2.190 -0.344 -0.291
H 1.745 3.890 1.090
H -2.692 -2.882 0.154
H -0.056 1.773 2.305
H -1.416 2.462 1.422
H 3.175 -0.793 -0.279
H -0.001 -2.721 1.584
C -0.862 -3.273 1.193
H -0.804 1.071 -1.951
H 0.227 2.384 -2.520
H -0.867 -2.468 -1.481

Structure: C[Si](C)(C)/C=C\C(=O)OCCCO

27
C8H15FO2Si
Si -2.020 -0.734 -0.986
H -4.249 -1.348 -0.112
H 0.907 -0.978 -0.179
H -1.795 -0.123 -3.377
C 1.559 1.015 0.435
C -0.688 0.421 -0.363
H -0.956 -2.825 -0.177
H -2.987 0.900 -2.578
H -2.082 -3.145 -1.493
C -3.433 -0.711 0.232
H -3.115 -1.070 1.211
H -0.906 1.476 -0.208
C 3.772 1.257 1.174
C -2.606 -0.119 -2.648
C 3.638 1.472 2.656
C -1.317 -2.454 -1.137
H 3.743 2.219 0.665
O 1.365 2.191 0.626
F 3.875 0.285 3.330
H -0.488 -2.487 -1.845
H 2.639 1.817 2.914
H 4.702 0.740 0.953
O 2.740 0.407 0.666
H 4.377 2.202 2.989
H -3.408 -0.749 -3.034
H -3.828 0.298 0.358
C 0.562 0.042 -0.071

Structure: C[Si](C)(C)/C=C/C(=O)OCCF

28
C8H13F3O3Si
H -1.305 2.817 -0.531
O -1.213 -1.709 1.555
H 0.183 1.154 -4.178
H -0.798 0.509 0.599
H -0.113 2.875 -3.943
O -0.244 -3.345 2.891
C -0.237 3.008 -0.639
C -0.334 -0.237 -0.032
Si 0.559 1.802 -1.817
F -1.310 -3.589 4.827
H 0.749 -0.783 -1.692
C -1.363 -2.997 2.093
O -0.007 -2.609 -0.132
H 2.871 1.411 -2.619
C -0.313 -2.974 4.182
C -0.466 -1.642 0.411
H 2.565 3.130 -2.381
H -1.318 1.694 -3.428
C -0.248 1.889 -3.497
C 0.330 0.066 -1.155
F 0.824 -3.301 4.763
H 0.218 2.956 0.351
F -0.511 -1.664 4.335
C 2.388 2.137 -1.965
H -1.397 -3.740 1.305
H 2.877 2.089 -0.991
H -0.119 4.029 -1.004
H -2.270 -2.979 2.689

Structure: C[Si](C)(C)/C=C/C(=O)OCOC(F)(F)F

30
C8H16O4SSi
O 1.812 0.138 4.281
C -3.036 0.804 -2.579
O 1.114 -0.175 -0.095
C 1.012 0.883 0.476
H 0.160 -1.061 2.394
C -0.166 -0.068 -3.054
H -3.815 1.024 -1.847
H 0.754 -2.370 3.450
H -0.901 -1.628 -0.245
C 0.022 1.936 0.197
H 3.104 -0.320 1.039
H -2.258 -2.008 -1.310
H 0.007 0.817 -3.667
Si -1.449 0.272 -1.746
H 0.146 2.851 0.761
S 2.330 -0.708 3.250
H 0.779 -0.376 -2.613
H -2.515 -0.985 0.100
C -0.976 1.763 -0.682
H -1.636 2.623 -0.783
H 3.675 0.884 2.246
H -2.885 1.699 -3.185
H -3.413 0.019 -3.237
O 3.462 -1.551 3.493
C -1.807 -1.227 -0.694
C 1.006 -1.698 2.633
H -0.515 -0.864 -3.714
C 2.823 0.326 1.867
O 1.823 1.253 1.500
H 1.344 -2.251 1.762

Structure: C[Si](C)(C)/C=C\C(=O)OCS(C)(=O)=O

34
C13H17ClO2Si
H 1.644 -2.368 3.498
C 0.555 -3.798 0.078
C 2.463 -0.813 1.445
H 2.954 -0.595 0.500
C 0.202 2.714 -2.462
H -2.728 0.342 -1.013
H -3.485 3.305 -1.056
C 1.285 -2.617 0.142
C 0.222 -4.450 1.257
H 0.145 2.178 2.319
Si -1.236 2.284 -1.357
H -0.113 2.683 -3.507
H -2.234 0.482 -2.699
H 0.338 -4.473 3.396
H -2.946 3.446 -2.728
H 0.563 3.723 -2.256
C -1.883 0.563 -1.668
Cl -0.684 -5.924 1.188
C 0.913 0.836 0.791
O 1.002 0.462 -0.356
H -2.295 4.528 -1.500
C 1.684 -2.093 1.369
H 3.199 -0.852 2.244
H 1.026 2.017 -2.327
H 1.535 -2.088 -0.767
C -0.831 2.553 0.469
C 0.605 -3.946 2.493
C -2.618 3.503 -1.689
H -1.114 -0.189 -1.505
O 1.617 0.300 1.804
C 1.338 -2.767 2.539
H -1.410 3.334 0.958
H 0.244 -4.209 -0.871
C 0.041 1.926 1.272

Structure: C[Si](C)(C)/C=C\C(=O)OCc1ccc(Cl)cc1